## Computed enthalpies of isomers of C12H9NO4 (isolated molecules, 298.15 K, from a machine-learned potential, ±0.3 kcal/mol)

isomer: relative enthalpy (kcal/mol)
C=C/C=C(/C=O)C(=O)c1ccc([N+](=O)[O-])cc1: 0.0
C=C/C=C(\C=O)C(=O)c1ccc([N+](=O)[O-])cc1: 0.9